Isomers, calculated (gas phase, 298.15 K)

C10H17NO3 (±0.6 kcal/mol)

isomer,ΔH relative to the lowest isomer listed (kcal/mol)
C=C[C@H](OC(=O)CCC(C)=O)N(C)C,19.8
C=C[C@H](CC(C)=O)OC(=O)CN(C)C,28.5
C=C[C@H](OC(=O)CNC(C)=O)C(C)C,0.0

C14H23NO4S (±0.3 kcal/mol)

isomer,ΔH relative to the lowest isomer listed (kcal/mol)
O=C(O)[C@H]1C[C@]2(S)C[C@H](O[C@@H]3CCC[C@H](O)CC3)N[C@H]12,0.0
O=C(O)[C@H]1C[C@]2(S)C[C@@H](O[C@@H]3CCC[C@@H](O)CC3)N[C@H]12,1.7
O=C(O)[C@H]1C[C@]2(S)C[C@H](O[C@@H]3CCC[C@@H](O)CC3)N[C@@H]12,30.0
O=C(O)[C@H]1C[C@]2(S)C[C@H](O[C@H]3CCC[C@H](O)CC3)N[C@@H]12,30.1

C18H20N2O4 (±0.3 kcal/mol)

isomer,ΔH relative to the lowest isomer listed (kcal/mol)
COC(=O)c1cnc(/C=C/c2ccc(O[C@H](C)CCO)cc2)cn1,0.0
COC(=O)c1cnc(/C=C\c2ccc(O[C@H](C)CCO)cc2)cn1,4.2

C6H10ClN (±0.18 kcal/mol)

isomer,ΔH relative to the lowest isomer listed (kcal/mol)
ClC/N=C\C1CCC1,2.5
ClC/N=C/C1CCC1,0.0

C7H13NO2 (±0.5 kcal/mol)

isomer,ΔH relative to the lowest isomer listed (kcal/mol)
C=C(C)C[C@H](N)OC(C)=O,11.3
CC[C@H]1C[C@@H](CN)C(=O)O1,2.8
COC(=O)[C@H]1CCN[C@H]1C,12.1
CC#C[C@](N)(O)CCCO,51.8
CC(=O)N[C@H]1CC[C@@H](O)C1,0.0

C12H17N (±0.6 kcal/mol)

isomer,ΔH relative to the lowest isomer listed (kcal/mol)
NC[C@H]1CCC[C@@H]1c1ccccc1,7.9
CC(C)(C)[C@H]1N[C@@H]1c1ccccc1,25.4
CC(C)[N@]1C[C@H]1Cc1ccccc1,30.4
N[C@H]1CCCC[C@@H]1c1ccccc1,0.0
CC(C)(C)[N@]1C[C@H]1c1ccccc1,30.5
N[C@H]1CCC[C@@H](c2ccccc2)C1,0.8
N[C@H]1CC[C@@H](Cc2ccccc2)C1,6.5
N[C@H]1CCC[C@@H]1Cc1ccccc1,6.0

C14H18N4O4S2 (±0.3 kcal/mol)

isomer,ΔH relative to the lowest isomer listed (kcal/mol)
N#C[C@H]1CCSc2nn[nH]c2[C@H]1OC(=O)[C@@]1(O)CCCCO[C@@H]1S,0.0
N#C[C@H]1CCSc2nn[nH]c2[C@H]1OC(=O)[C@]1(O)CCCCO[C@@H]1S,0.0
N#C[C@H]1CCSc2nn[nH]c2[C@H]1OC(=O)[C@]1(O)CCCCO[C@H]1S,1.8
N#C[C@H]1CCSc2nn[nH]c2[C@H]1OC(=O)[C@@]1(O)CCCCO[C@H]1S,3.1

C13H14O (±0.2 kcal/mol)

isomer,ΔH relative to the lowest isomer listed (kcal/mol)
O=C[C@H]1CCC=C[C@H]1c1ccccc1,1.5
O=C[C@H]1CCC=C[C@@H]1c1ccccc1,0.0